Reaction thermochemistry, calculated (isolated molecules, 298.15 K, ±0.6 kcal/mol):

reaction	heat of reaction (kcal/mol)
CC(=O)NC(C)(Cl)C#N + Cl = CC(=O)NC(C)C#N + ClCl	23.9
CC(=O)NC(C)C(N)=O = CC(=O)NC(C)C#N + O	23.1